Conformers, computed (gas phase, atoms numbered as in the SMILES, hydrogens last, ±0.1 kcal/mol):

**FCc1ccc(Cc2ccccc2)[nH]1**

conformer	shape	ΔE (kcal/mol)
1	F1-C2-C3-C4 112°; C5-C6-C7-C8 138°; C6-C7-C8-C9 113°	0.00
2	F1-C2-C3-C4 112°; C5-C6-C7-C8 141°; C6-C7-C8-C9 -74°	0.01
3	F1-C2-C3-C4 108°; C5-C6-C7-C8 -175°; C6-C7-C8-C9 -94°	0.45
4	F1-C2-C3-C4 113°; C5-C6-C7-C8 -3°; C6-C7-C8-C9 -89°	0.98

**CC(=O)Cc1nccc(Oc2ccccc2)n1**

conformer	shape	ΔE (kcal/mol)
1	C1-C2-C4-C5 171°; C2-C4-C5-N6 109°; C8-C9-O10-C11 -170°; C9-O10-C11-C12 56°	0.00
2	C1-C2-C4-C5 179°; C2-C4-C5-N6 104°; C8-C9-O10-C11 -169°; C9-O10-C11-C12 -127°	0.00
3	C1-C2-C4-C5 31°; C2-C4-C5-N6 93°; C8-C9-O10-C11 -177°; C9-O10-C11-C12 93°	0.51
4	C1-C2-C4-C5 69°; C2-C4-C5-N6 174°; C8-C9-O10-C11 179°; C9-O10-C11-C12 81°	0.76